**Conformers, computed (isolated molecules, atoms numbered as in the SMILES, hydrogens last, ±0.1 kcal/mol)**

CC#C[C@H]1C(=O)OC[C@@H]1CN:

| conformer | shape | ΔE (kcal/mol) |
| --- | --- | --- |
| 1 | C8-C9-C10-N11 60°; C9-C10-N11-H21 -173° | 0.00 |
| 2 | C8-C9-C10-N11 66°; C9-C10-N11-H21 75° | 0.14 |
| 3 | C8-C9-C10-N11 170°; C9-C10-N11-H21 57° | 0.65 |
| 4 | C8-C9-C10-N11 -64°; C9-C10-N11-H21 -172° | 0.69 |
| 5 | C8-C9-C10-N11 177°; C9-C10-N11-H21 -64° | 0.75 |

NCC(=O)C[C@H](O)CCl:

| conformer | shape | ΔE (kcal/mol) |
| --- | --- | --- |
| 1 | H10-N1-C2-C3 58°; N1-C2-C3-O4 4°; C2-C3-C5-C6 -170°; C3-C5-C6-O7 -62°; C5-C6-O7-H17 62°; hydrogen bond O7-H···O4 2.06 Å | 0.00 |
| 2 | H10-N1-C2-C3 31°; N1-C2-C3-O4 -17°; C2-C3-C5-C6 155°; C3-C5-C6-O7 63°; C5-C6-O7-H17 -53°; hydrogen bond O7-H···O4 2.04 Å | 0.63 |
| 3 | H10-N1-C2-C3 50°; N1-C2-C3-O4 -3°; C2-C3-C5-C6 -104°; C3-C5-C6-O7 55°; C5-C6-O7-H17 -175° | 0.99 |
| 4 | H10-N1-C2-C3 56°; N1-C2-C3-O4 -1°; C2-C3-C5-C6 174°; C3-C5-C6-O7 -168°; C5-C6-O7-H17 -175° | 1.36 |
| 5 | H10-N1-C2-C3 -173°; N1-C2-C3-O4 -88°; C2-C3-C5-C6 -40°; C3-C5-C6-O7 -57°; C5-C6-O7-H17 73°; hydrogen bond O7-H···N1 1.96 Å | 1.94 |

N#CC/C=C\CCN:

| conformer | shape | ΔE (kcal/mol) |
| --- | --- | --- |
| 1 | C2-C3-C4-C5 -123°; C4-C5-C6-C7 93°; C5-C6-C7-N8 -66°; C6-C7-N8-H17 -170° | 0.00 |
| 2 | C2-C3-C4-C5 113°; C4-C5-C6-C7 99°; C5-C6-C7-N8 -63°; C6-C7-N8-H17 70° | 0.44 |
| 3 | C2-C3-C4-C5 105°; C4-C5-C6-C7 -104°; C5-C6-C7-N8 65°; C6-C7-N8-H17 62° | 0.94 |
| 4 | C2-C3-C4-C5 -126°; C4-C5-C6-C7 108°; C5-C6-C7-N8 178°; C6-C7-N8-H17 -68° | 1.85 |
| 5 | C2-C3-C4-C5 -115°; C4-C5-C6-C7 115°; C5-C6-C7-N8 176°; C6-C7-N8-H17 67° | 1.91 |

COC(=O)Sc1nc(S(N)(=O)=O)nnc1B(O)O:

| conformer | shape | ΔE (kcal/mol) |
| --- | --- | --- |
| 1 | C1-O2-C3-O4 6°; O2-C3-S5-C6 16°; C3-S5-C6-N7 52°; N7-C8-S9-N10 176°; C8-S9-N10-H22 -68°; hydrogen bond O18-H···N14 2.18 Å | 0.00 |
| 2 | C1-O2-C3-O4 -1°; O2-C3-S5-C6 -177°; C3-S5-C6-N7 145°; N7-C8-S9-N10 -170°; C8-S9-N10-H22 69° | 2.21 |
| 3 | C1-O2-C3-O4 1°; O2-C3-S5-C6 10°; C3-S5-C6-N7 -144°; N7-C8-S9-N10 -142°; C8-S9-N10-H22 -97° | 6.31 |
| 4 | C1-O2-C3-O4 1°; O2-C3-S5-C6 -168°; C3-S5-C6-N7 49°; N7-C8-S9-N10 138°; C8-S9-N10-H22 96° | 7.09 |

C=C(C)[C@H](CC(=O)O)N=O:

| conformer | shape | ΔE (kcal/mol) |
| --- | --- | --- |
| 1 | C1-C2-C4-C5 16°; C2-C4-C5-C6 170°; C4-C5-C6-O7 -22°; C5-C6-O8-H19 178°; C2-C4-N9-O10 130° | 0.00 |
| 2 | C1-C2-C4-C5 -123°; C2-C4-C5-C6 169°; C4-C5-C6-O7 -21°; C5-C6-O8-H19 178°; C2-C4-N9-O10 127° | 0.22 |
| 3 | C1-C2-C4-C5 17°; C2-C4-C5-C6 68°; C4-C5-C6-O7 35°; C5-C6-O8-H19 -178°; C2-C4-N9-O10 129° | 0.70 |
| 4 | C1-C2-C4-C5 -129°; C2-C4-C5-C6 57°; C4-C5-C6-O7 -110°; C5-C6-O8-H19 -178°; C2-C4-N9-O10 121° | 0.87 |
| 5 | C1-C2-C4-C5 -129°; C2-C4-C5-C6 65°; C4-C5-C6-O7 42°; C5-C6-O8-H19 -178°; C2-C4-N9-O10 -131° | 1.62 |

CC(=C=O)CN:

| conformer | shape | ΔE (kcal/mol) |
| --- | --- | --- |
| 1 | C1-C2-C5-N6 -65°; C2-C5-N6-H12 62° | 0.00 |
| 2 | C1-C2-C5-N6 -62°; C2-C5-N6-H12 -68° | 0.05 |
| 3 | C1-C2-C5-N6 -66°; C2-C5-N6-H12 65° | 1.70 |